## Isomers (computed, gas phase, 298.15 K)

### C12H14O4 (±1.1 kJ/mol)

| isomer | relative enthalpy (kJ/mol) |
| --- | --- |
| C=C[C@@H](OC/C=C/CC(=O)O)c1ccco1 | 0.0 |
| C=C[C@@H](OC/C=C\CC(=O)O)c1ccco1 | 0.6 |

### C8H11ClS (±0.8 kJ/mol)

| isomer | relative enthalpy (kJ/mol) |
| --- | --- |
| C=CC(C=C)S/C=C\CCl | 0.0 |
| C=CC(C=C)S/C=C/CCl | 1.0 |

### C9H12BClN4O3 (±1.2 kJ/mol)

| isomer | relative enthalpy (kJ/mol) |
| --- | --- |
| CC(=O)N[C@@H]1Cc2ncnnc2C[C@@]1(Cl)B(O)O | 0.0 |
| CC(=O)N[C@@H]1Cc2ncnnc2C[C@]1(Cl)B(O)O | 6.4 |

### C11H14O2 (±1 kJ/mol)

| isomer | relative enthalpy (kJ/mol) |
| --- | --- |
| OC/C=C(\O)CCc1ccccc1 | 0.0 |
| OC/C=C(/O)CCc1ccccc1 | 7.4 |

### C10H17NOSi (±1 kJ/mol)

| isomer | relative enthalpy (kJ/mol) |
| --- | --- |
| C=C[C@@H](OC/C=C/C#N)[Si](C)(C)C | 0.0 |
| C=C[C@@H](OC/C=C\C#N)[Si](C)(C)C | 4.8 |

### C3H3F3N4 (±1.9 kJ/mol)

| isomer | relative enthalpy (kJ/mol) |
| --- | --- |
| Nc1cnn(C(F)(F)F)n1 | 0.0 |
| Nc1cnnn1C(F)(F)F | 24.3 |
| Cn1nnnc1C(F)(F)F | 55.2 |

### C11H14N4O6S (±4 kJ/mol)

| isomer | relative enthalpy (kJ/mol) |
| --- | --- |
| C[C@@](O)(CO)N1CCc2c[nH]c(S(=O)(=O)c3nc(O)no3)c21 | 0.0 |
| Nc1cc(S)ccc1NC(=O)N[C@@H]1COO[C@@H]1NOC(=O)O | 3.2 |
| C[C@@H]1NC[C@H](S(C)(=O)=O)c2noc(OCOc3ncon3)c21 | 89.1 |

### C5H7F3O (±1.7 kJ/mol)

| isomer | relative enthalpy (kJ/mol) |
| --- | --- |
| FC(F)(F)[C@@H]1CCOC1 | 0.0 |
| O[C@H]1C[C@@H](C(F)(F)F)C1 | 32.7 |
| CC1(OC(F)(F)F)CC1 | 52.5 |
| C[C@@H]1C[C@H]1OC(F)(F)F | 58.2 |
| C=CCOCC(F)(F)F | 85.1 |